**Computed geometry (gas phase, Å, at the energy minimum)**

18
C6H11F
H -1.5372 -1.2772 -1.5559
H -1.6367 0.6130 0.7654
C 0.3019 1.4185 1.0704
H 1.3785 -2.0059 -0.7987
H 1.8784 -0.4131 -0.2230
H -0.7967 1.0401 -0.7149
H 0.9207 -0.5586 -1.6963
H 0.5140 1.1293 2.0929
H -0.0462 -1.2771 1.1056
F 1.7763 3.2097 1.3111
H 0.7929 2.8751 -0.4227
C -0.6599 0.5948 0.2750
C -0.2230 -0.8641 0.1073
C -1.3331 -1.6674 -0.5568
H -2.2583 -1.6187 0.0175
C 1.0676 -0.9669 -0.6938
C 0.9134 2.4836 0.5771
H -1.0525 -2.7151 -0.6602
SMILES: CC(C)C/C=C/F

18
C6H11F
C -0.3921 -0.2323 -0.8252
H -0.4712 -1.0665 -1.5272
H 0.0808 2.9806 -2.1723
C 0.4258 -0.6874 0.3886
F -1.5747 2.4007 -1.1726
H -1.4055 0.0129 -0.5030
C 0.2107 0.9390 -1.5319
H 0.9208 1.3193 1.0606
H 1.1979 0.8321 -1.9635
H 0.4214 -2.3241 1.8108
C -0.1639 -1.9683 0.9631
C 0.4840 0.4014 1.4517
H -0.5222 0.6343 1.8055
H -0.1974 -2.7621 0.2167
H 1.0760 0.0787 2.3080
H 1.4451 -0.8967 0.0480
C -0.3523 2.1301 -1.6691
H -1.1831 -1.7917 1.3118
SMILES: CC(C)C/C=C\F

26
C8H17N
C 0.7467 -1.0795 1.9715
C -0.4631 -0.3742 -3.0946
C -1.0406 0.4386 -0.9057
H 1.0471 0.4388 -1.1895
C 1.4656 0.2257 1.6593
N -1.4850 0.0329 -2.1600
C -2.6267 -0.8607 -2.1293
H 2.5765 0.2585 3.5242
H 0.4227 -1.5818 1.0612
H 1.0962 2.1298 0.7469
H 2.3503 -0.0035 1.0558
H -3.3873 -0.4569 -1.4641
H -0.1395 -0.8845 2.5803
H 1.3924 -1.7581 2.5292
C 0.5770 1.1708 0.8425
H -1.8488 0.6336 -0.2084
H -0.3396 1.3688 1.4077
H 0.1022 -1.2485 -2.7419
H 1.0586 1.1532 3.5659
H 2.4569 1.8331 2.7332
H -0.9319 -0.6223 -4.0445
C 1.9211 0.9069 2.9427
H -2.3612 -1.8679 -1.7814
H 0.2366 0.4433 -3.2575
H -3.0507 -0.9410 -3.1286
C 0.2247 0.6451 -0.5147
SMILES: CC(C)C/C=C/N(C)C